**Electron affinities of radicals, calculated (isolated molecules, 298.15 K, from a machine-learned potential, ±0.02 eV)**

| radical | anion | electron affinity (eV) |
| --- | --- | --- |
| CCC1=CC=C(C2CC2)[N]1 | CCc1ccc(C2CC2)[n-]1 | 1.896 |
| CN(C)c1cccc(C(=O)[N]CC(C)(C)C)c1 | CN(C)c1cccc(C(=O)[N-]CC(C)(C)C)c1 | 2.878 |
| [C]#CCCC(O)CF | [C-]#CCCC(O)CF | 3.408 |
| C#CCCC([O])CF | C#CCCC([O-])CF | 2.507 |
| N#Cc1ccc(C2C[CH]C(=O)N2)cc1 | N#Cc1ccc(C2C[CH-]C(=O)N2)cc1 | 1.962 |
| N#Cc1ccc(C2CCC(=O)[N]2)cc1 | N#Cc1ccc(C2CCC(=O)[N-]2)cc1 | 3.233 |
| [CH2]C(=O)OC(N)C(=O)NCCl | [CH2-]C(=O)OC(N)C(=O)NCCl | 2.560 |
| CC(=O)O[C](N)C(=O)NCCl | CC(=O)O[C-](N)C(=O)NCCl | 1.626 |
| CC(=O)OC(N)C(=O)[N]CCl | CC(=O)OC(N)C(=O)[N-]CCl | 3.593 |